**Computed geometry and vibrations (gas phase, Å, at the energy minimum)**

F[C@H]1CN(C(F)(F)F)CCO1, C5H7F4NO

Harmonic vibrations (cm^-1): 62, 99, 168, 187, 250, 306, 337, 359, 440, 454, 477, 551, 562, 603, 627, 707, 818, 895, 933, 1002, 1019, 1093, 1111, 1142, 1152, 1168, 1182, 1196, 1251, 1279, 1288, 1322, 1342, 1388, 1393, 1410, 1427, 1448, 1497, 1504, 1511, 3013, 3019, 3026, 3031, 3132, 3138, 3145
Zero-point energy: 83.6 kcal/mol
Entropy at 298.15 K (vibrations below 60 cm^-1 counted as 60): 399.4 J/(mol K)
Rotational constants (GHz): 2.055, 0.730, 0.610

18
F[C@H]1CN(C(F)(F)F)CCO1 C5H7F4NO
F -2.32 -0.42 1.91
C -1.04 -0.29 1.46
C -1.00 -0.69 0.00
N 0.37 -0.46 -0.47
C 0.61 -0.96 -1.76
F -0.13 -0.37 -2.72
F 1.88 -0.79 -2.10
F 0.32 -2.26 -1.82
C 0.75 0.95 -0.30
C 0.62 1.29 1.17
O -0.70 1.05 1.63
H -0.40 -0.93 2.07
H -1.73 -0.09 -0.54
H -1.25 -1.74 -0.10
H 0.10 1.61 -0.89
H 1.78 1.08 -0.63
H 0.82 2.34 1.34
H 1.33 0.69 1.75

F[C@H]1CN(Cl)CCO1, C4H7ClFNO

Harmonic vibrations (cm^-1): 127, 161, 261, 293, 335, 373, 433, 533, 554, 679, 796, 858, 903, 931, 957, 1053, 1064, 1096, 1140, 1186, 1217, 1249, 1300, 1312, 1368, 1383, 1393, 1407, 1433, 1489, 1505, 1509, 2997, 2999, 3070, 3111, 3116, 3128, 3142
Zero-point energy: 74.1 kcal/mol
Entropy at 298.15 K (vibrations below 60 cm^-1 counted as 60): 351.8 J/(mol K)
Rotational constants (GHz): 3.291, 1.195, 0.992

15
F[C@H]1CN(Cl)CCO1 C4H7ClFNO
F -0.54 1.97 1.04
C -0.00 1.49 -0.15
C 1.17 0.58 0.18
N 0.67 -0.65 0.80
Cl 2.03 -1.71 1.06
C -0.27 -1.30 -0.10
C -1.43 -0.35 -0.30
O -0.99 0.87 -0.88
H 0.33 2.35 -0.72
H 1.70 0.36 -0.76
H 1.84 1.08 0.86
H 0.19 -1.54 -1.06
H -0.62 -2.23 0.37
H -1.92 -0.15 0.66
H -2.15 -0.77 -0.99